## Conformers (calculated, isolated molecules, atoms numbered as in the SMILES, hydrogens last, ±0.004 eV)

### COCC1=C[C@H]1C(F)F

conformer	shape	ΔE (eV)
1	C1-O2-C3-C4 73°; O2-C3-C4-C5 -1°; C5-C6-C7-F8 -94°	0.000
2	C1-O2-C3-C4 -72°; O2-C3-C4-C5 -5°; C5-C6-C7-F8 -95°	0.001
3	C1-O2-C3-C4 179°; O2-C3-C4-C5 -3°; C5-C6-C7-F8 147°	0.002
4	C1-O2-C3-C4 -73°; O2-C3-C4-C5 -3°; C5-C6-C7-F8 33°	0.006
5	C1-O2-C3-C4 -82°; O2-C3-C4-C5 -138°; C5-C6-C7-F8 -86°	0.013

17
COCC1=C[C@H]1C(F)F conformer 1, 0.000 eV
C -0.828 -2.428 -1.221
O -1.651 -1.367 -0.779
C -1.106 -0.695 0.325
C 0.058 0.154 -0.013
C 0.923 0.641 -0.842
C 1.110 1.041 0.594
C 0.738 2.418 1.030
F 1.820 3.245 0.988
F 0.313 2.413 2.327
H 0.160 -2.073 -1.517
H -1.321 -2.875 -2.078
H -0.713 -3.182 -0.436
H -1.897 -0.068 0.738
H -0.805 -1.400 1.111
H 1.337 0.711 -1.830
H 1.914 0.609 1.187
H -0.050 2.857 0.417

17
COCC1=C[C@H]1C(F)F conformer 2, 0.001 eV
C -0.414 0.499 2.574
O -1.409 0.912 1.658
C -1.399 0.147 0.482
C -0.247 0.435 -0.402
C 0.816 1.101 -0.721
C 0.372 0.073 -1.723
C 1.122 -1.211 -1.850
F 2.041 -1.137 -2.852
F 0.275 -2.229 -2.185
H -0.564 -0.544 2.865
H -0.507 1.133 3.450
H 0.588 0.609 2.154
H -1.415 -0.926 0.710
H -2.318 0.378 -0.058
H 1.528 1.876 -0.517
H -0.109 0.376 -2.650
H 1.640 -1.491 -0.933

17
COCC1=C[C@H]1C(F)F conformer 3, 0.002 eV
C 1.067 -0.724 2.916
O 1.065 -0.828 1.509
C 0.252 0.158 0.928
C 0.289 0.025 -0.535
C 0.723 -0.526 -1.621
C -0.199 0.648 -1.810
C -1.611 0.420 -2.238
F -2.435 1.361 -1.690
F -1.732 0.550 -3.588
H 1.701 -1.518 3.295
H 1.465 0.242 3.239
H 0.057 -0.842 3.321
H -0.785 0.067 1.278
H 0.594 1.164 1.204
H 1.345 -1.243 -2.118
H 0.190 1.610 -2.134
H -1.986 -0.564 -1.955

17
COCC1=C[C@H]1C(F)F conformer 4, 0.006 eV
C -2.053 -1.414 0.715
O -1.011 -2.104 0.051
C 0.225 -1.456 0.195
C 0.336 -0.215 -0.604
C -0.118 0.645 -1.456
C 1.230 0.957 -0.882
C 1.396 2.031 0.155
F 0.299 2.104 0.952
F 2.455 1.728 0.961
H -1.846 -1.338 1.786
H -2.189 -0.409 0.311
H -2.960 -1.991 0.564
H 0.424 -1.213 1.246
H 0.994 -2.157 -0.131
H -0.888 0.978 -2.126
H 2.128 0.828 -1.481
H 1.577 3.025 -0.255

### COc1nc(S(C)(=O)=O)cs1

conformer	shape	ΔE (eV)
1	C1-O2-C3-N4 -1°; N4-C5-S6-C7 -60°	0.000
2	C1-O2-C3-N4 -178°; N4-C5-S6-C7 -56°	0.143

18
COc1nc(S(C)(=O)=O)cs1 conformer 1, 0.000 eV
C 2.656 -1.779 0.363
O 2.163 -1.129 1.544
C 1.001 -0.511 1.383
N 0.324 -0.437 0.282
C -0.824 0.285 0.521
S -1.999 0.507 -0.769
C -1.063 1.354 -2.000
O -3.004 1.390 -0.256
O -2.356 -0.775 -1.291
C -1.015 0.760 1.776
S 0.304 0.276 2.768
H 3.577 -2.262 0.668
H 1.932 -2.506 0.008
H 2.843 -1.044 -0.416
H -0.757 2.320 -1.610
H -1.729 1.474 -2.851
H -0.209 0.737 -2.263
H -1.845 1.340 2.141

18
COc1nc(S(C)(=O)=O)cs1 conformer 2, 0.143 eV
C 3.696 -0.013 -0.369
O 2.486 -0.756 -0.253
C 1.388 -0.056 0.010
N 0.241 -0.630 0.174
C -0.707 0.330 0.417
S -2.368 -0.149 0.758
C -2.781 -1.127 -0.648
O -2.375 -0.999 1.908
O -3.146 1.054 0.742
C -0.309 1.626 0.433
S 1.383 1.690 0.146
H 3.627 0.707 -1.186
H 4.471 -0.739 -0.583
H 3.918 0.503 0.565
H -2.066 -1.941 -0.722
H -3.783 -1.507 -0.462
H -2.765 -0.496 -1.533
H -0.909 2.502 0.603

### C[Si](C)(C)[C@H]1SCS[C@H]2SCCC[C@H]21

conformer	shape	ΔE (eV)
1	C1-Si2-C5-S6 -41°; Si2 on C5 equatorial; S10 on C9 equatorial; C13 on C14 axial; S8 on C9 axial; C5 on C14 equatorial	0.000
2	C1-Si2-C5-S6 -168°	0.158